## Calculated geometry of CN(C)c1c(F)cccc1[N+](=O)[O-], C8H9FN2O2 (gas phase, Å, at the energy minimum)

Rotational constants (GHz): 1.034, 0.831, 0.535

22
CN(C)c1c(F)cccc1[N+](=O)[O-] C8H9FN2O2
H -2.3241 -0.9782 -0.6396
H -1.7401 0.2283 2.7409
C 2.1480 -0.5730 -1.0603
H -0.0385 0.6035 2.4611
C -0.0145 0.0524 -0.0823
O 1.3517 -2.9802 0.3361
O 1.2745 -1.5756 1.9921
C 1.1247 -0.7505 -0.1454
C 0.9558 1.3251 -1.9343
C -0.0439 1.0998 -1.0059
H 0.8581 2.1546 -2.6185
H -1.3065 1.6558 1.7784
H 2.9857 -1.2538 -1.0638
H -3.0220 -0.8466 0.9747
C -2.3754 -0.3542 0.2503
C 2.0595 0.4814 -1.9586
H 2.8473 0.6462 -2.6781
N -1.0462 -0.2409 0.8392
F -1.0958 1.9313 -0.9913
N 1.2502 -1.8567 0.8055
H -2.8189 0.6096 -0.0160
C -1.0294 0.6215 2.0158